Distorted molecules: computed positions (Å) and forces (eV/Å, ±0.009); atoms in the order of the SMILES, hydrogens last

**O=C(CCl)[C@@H](O)OC(F)(F)F**

Energy above the relaxed shape: 2.302 eV

atom x y z Fx Fy Fz
O1 0.211 -0.132 -2.469 -0.106 -0.333 -0.205
C2 0.517 -0.127 -1.303 1.346 1.411 -1.117
C3 1.675 -0.929 -0.768 -0.026 -0.210 0.030
Cl4 2.810 0.148 0.079 0.007 0.014 0.003
C5 -0.340 0.671 -0.311 1.945 1.389 -3.745
O6 -1.257 1.438 -0.962 -0.299 1.160 -0.245
O7 -0.876 -0.470 0.087 -2.880 -1.190 8.709
C8 -1.204 -0.065 1.760 -0.397 -1.065 -0.592
F9 -0.075 0.143 2.448 -0.570 -0.385 -1.440
F10 -1.942 1.031 1.888 0.642 -0.878 -0.994
F11 -1.843 -1.081 2.308 0.434 0.342 -0.885
H12 1.322 -1.666 -0.053 0.084 -0.001 -0.037
H13 2.193 -1.404 -1.593 0.018 0.024 0.013
H14 0.263 1.294 0.345 -0.266 -0.296 0.476
H15 -1.378 1.054 -1.842 0.066 0.017 0.033

**N=C(C[SiH3])OC[SiH3]**

Energy above the relaxed shape: 1.007 eV

atom x y z Fx Fy Fz
N1 0.041 -0.118 -1.239 1.536 -0.660 -10.684
C2 -0.361 -0.129 -0.144 -5.942 1.336 7.836
C3 -1.805 0.154 0.370 -0.231 -3.528 0.417
Si4 -2.146 1.952 0.722 -1.140 -0.772 1.049
O5 0.427 -0.197 0.897 2.225 -0.237 0.810
C6 1.830 -0.246 0.481 0.297 -0.589 0.789
Si7 2.276 -1.637 -0.755 -0.348 0.023 -0.118
H8 -0.715 -0.148 -2.002 1.591 0.345 1.689
H9 -2.550 -0.369 -0.332 0.931 1.244 0.619
H10 -1.924 -0.536 1.301 0.221 1.483 -1.159
H11 -1.169 2.542 1.633 0.185 0.015 0.149
H12 -3.543 2.046 1.353 0.859 0.072 -0.479
H13 -2.068 2.585 -0.546 -0.081 0.764 -0.952
H14 2.381 -0.419 1.410 -0.178 0.088 -0.076
H15 2.126 0.722 0.095 -0.054 0.201 -0.143
H16 1.181 -2.660 -0.754 0.442 0.157 0.097
H17 3.569 -2.234 -0.285 -0.332 0.045 0.009
H18 2.516 -1.180 -2.139 0.020 0.014 0.145